**Calculated reaction enthalpies from bond strengths (isolated molecules, 298.15 K, bond dissociation enthalpies in kcal/mol, ±0.6 kcal/mol)**

CC(C)c1cccc(C(=O)CC2CC2)c1 + Br → BrCC1CC1 + CC(C)c1cccc(C=O)c1; broken C-C in CC(C)c1cccc(C(=O)CC2CC2)c1 80.9, Br-H in Br 87.2; formed C-Br in BrCC1CC1 68.8, C-H in CC(C)c1cccc(C=O)c1 90.9; ΔH 168.1 - 159.7 = 8.4 kcal/mol

CC(=O)CC(=O)C(=O)CCl + C → CC(=O)CC(C)=O + O=CCCl; broken C-C in CC(=O)CC(=O)C(=O)CCl 74.0, C-H in C 104.7; formed C-C in CC(=O)CC(C)=O 85.5, C-H in O=CCCl 89.3; ΔH 178.7 - 174.8 = 3.9 kcal/mol